Computed bond dissociation enthalpies of NCCOC(=O)NCC=O (gas phase, 298.15 K, from a machine-learned potential, ±2 kJ/mol)

{"bond": "C-C", "radicals_formed": "[CH2]NC(=O)OCCN + [CH]=O", "bond_dissociation_enthalpy_kj_per_mol": 325.3}
{"bond": "C-H", "radicals_formed": "NCCOC(=O)N[CH]C=O + [H]", "bond_dissociation_enthalpy_kj_per_mol": 331.7}
{"bond": "C-C", "radicals_formed": "[CH2]N + [CH2]OC(=O)NCC=O", "bond_dissociation_enthalpy_kj_per_mol": 346.2}
{"bond": "C-N", "radicals_formed": "[NH2] + [CH2]COC(=O)NCC=O", "bond_dissociation_enthalpy_kj_per_mol": 364.0}
{"bond": "C-H", "radicals_formed": "N[CH]COC(=O)NCC=O + [H]", "bond_dissociation_enthalpy_kj_per_mol": 371.4}
{"bond": "C-N", "radicals_formed": "[NH]C(=O)OCCN + [CH2]C=O", "bond_dissociation_enthalpy_kj_per_mol": 373.9}
{"bond": "C-O", "radicals_formed": "[CH2]CN + [O]C(=O)NCC=O", "bond_dissociation_enthalpy_kj_per_mol": 380.1}
{"bond": "C-H", "radicals_formed": "NCCOC(=O)NC[C]=O + [H]", "bond_dissociation_enthalpy_kj_per_mol": 380.2}
{"bond": "C-H", "radicals_formed": "NC[CH]OC(=O)NCC=O + [H]", "bond_dissociation_enthalpy_kj_per_mol": 410.4}
{"bond": "C-O", "radicals_formed": "NCC[O] + O=[C]NCC=O", "bond_dissociation_enthalpy_kj_per_mol": 416.7}
{"bond": "N-H", "radicals_formed": "[NH]CCOC(=O)NCC=O + [H]", "bond_dissociation_enthalpy_kj_per_mol": 422.5}
{"bond": "C-N", "radicals_formed": "NCCO[C]=O + [NH]CC=O", "bond_dissociation_enthalpy_kj_per_mol": 425.9}
{"bond": "N-H", "radicals_formed": "NCCOC(=O)[N]CC=O + [H]", "bond_dissociation_enthalpy_kj_per_mol": 460.8}